# Conformers of C[Si](C)(C)/C=C(/O)C[Si](C)(C)C, calculated (isolated molecules, atoms numbered as in the SMILES, hydrogens last, ±0.1 kcal/mol)

conformer: shape, ΔE (kcal/mol)
1: C1-Si2-C5-C6 -60°; C5-C6-O7-H23 2°; C5-C6-C8-Si9 113°; C6-C8-Si9-C10 -39°, 0.00
2: C1-Si2-C5-C6 -11°; C5-C6-O7-H23 -1°; C5-C6-C8-Si9 -100°; C6-C8-Si9-C10 57°, 0.54
3: C1-Si2-C5-C6 62°; C5-C6-O7-H23 -180°; C5-C6-C8-Si9 -112°; C6-C8-Si9-C10 49°, 2.31